**Conformers of C#CCSCC1CC1 (calculated, gas phase, atoms numbered as in the SMILES, hydrogens last, ±0.4 kJ/mol)**

conformer	shape	ΔE (kJ/mol)
1	C2-C3-S4-C5 60°; C3-S4-C5-C6 65°; S4-C5-C6-C7 -162°	0.0
2	C2-C3-S4-C5 -54°; C3-S4-C5-C6 -58°; S4-C5-C6-C7 -76°	3.9
3	C2-C3-S4-C5 62°; C3-S4-C5-C6 177°; S4-C5-C6-C7 151°	5.0
4	C2-C3-S4-C5 -61°; C3-S4-C5-C6 175°; S4-C5-C6-C7 81°	5.6
5	C2-C3-S4-C5 -175°; C3-S4-C5-C6 -66°; S4-C5-C6-C7 93°	8.7